## Computed conformers (isolated molecules, atoms numbered as in the SMILES, hydrogens last, machine-learned potential, ±0.1 kcal/mol)

### C=C[C@@H]1S[C@@H]2CCCC[C@]2(/N=C/c2ccccc2)[C@@]1(S)/C=N/O

conformer	shape	relative energy (kcal/mol)
1	C1-C2-C3-S4 -111°; C9-C10-N11-C12 124°; N11-C12-C13-C14 -1°; C10-C19-S20-H43 -170°; C10-C19-C21-N22 119°; S4 on C5 axial; N11 on C10 axial; C19 on C10 equatorial	0.00
2	C1-C2-C3-S4 -119°; C9-C10-N11-C12 61°; N11-C12-C13-C14 -3°; C10-C19-S20-H43 -74°; C10-C19-C21-N22 -109°	2.45
3	C1-C2-C3-S4 13°; C9-C10-N11-C12 67°; N11-C12-C13-C14 -179°; C10-C19-S20-H43 -173°; C10-C19-C21-N22 130°; S4 on C5 equatorial; N11 on C10 equatorial; C19 on C10 axial	2.88
4	C1-C2-C3-S4 -8°; C9-C10-N11-C12 63°; N11-C12-C13-C14 178°; C10-C19-S20-H43 92°; C10-C19-C21-N22 -106°	3.95
5	C1-C2-C3-S4 -3°; C9-C10-N11-C12 -34°; N11-C12-C13-C14 6°; C10-C19-S20-H43 113°; C10-C19-C21-N22 -123°	3.96

### C=C[C@@H]1S[C@@H]2CCCC[C@]2(/N=C/c2ccccc2)[C@]1(S)/C=N/O

conformer	shape	relative energy (kcal/mol)
1	C1-C2-C3-S4 -119°; C9-C10-N11-C12 133°; N11-C12-C13-C14 -175°; C10-C19-S20-H43 50°; C10-C19-C21-N22 108°	0.00
2	C1-C2-C3-S4 -1°; C9-C10-N11-C12 63°; N11-C12-C13-C14 1°; C10-C19-S20-H43 52°; C10-C19-C21-N22 102°	0.10
3	C1-C2-C3-S4 2°; C9-C10-N11-C12 63°; N11-C12-C13-C14 -179°; C10-C19-S20-H43 -131°; C10-C19-C21-N22 106°	0.56
4	C1-C2-C3-S4 -125°; C9-C10-N11-C12 -8°; N11-C12-C13-C14 1°; C10-C19-S20-H43 -143°; C10-C19-C21-N22 119°	1.13
5	C1-C2-C3-S4 0°; C9-C10-N11-C12 -7°; N11-C12-C13-C14 177°; C10-C19-S20-H43 -131°; C10-C19-C21-N22 111°	1.57